Distorted molecules, computed positions (pm) and forces (nN, ±0.014). Atoms in the order of the SMILES, hydrogens last

# Cc1ccc([C@@H]2C[C@@H]2O)cc1

Energy above the relaxed shape: 201 zJ

atom x y z Fx Fy Fz
C1 -203.9 252.6 176.3 1.341 3.030 2.071
C2 -114.9 148.8 122.1 0.094 -0.507 -2.109
C3 -167.2 19.4 99.9 1.652 -0.855 0.493
C4 -88.6 -83.0 53.3 4.276 2.281 -1.754
C5 50.0 -58.5 9.7 -3.589 1.202 0.673
C6 132.0 -160.0 -51.7 -2.225 -6.663 3.304
C7 228.2 -144.1 -157.4 1.599 5.207 -0.246
C8 102.4 -198.9 -197.2 -1.779 -6.108 -0.841
O9 10.4 -124.4 -270.0 0.332 -0.015 0.146
C10 94.3 68.5 16.1 -1.342 6.047 3.283
C11 11.6 179.0 75.4 2.297 -4.319 -0.835
H12 -202.0 249.5 287.8 -0.463 -0.136 -1.018
H13 -156.8 352.5 151.9 -1.555 -1.416 0.206
H14 -306.9 245.2 142.1 0.199 0.165 -0.084
H15 -266.7 -4.6 129.4 -1.074 0.126 0.230
H16 -121.2 -179.9 33.5 -1.537 -2.354 0.115
H17 146.9 -249.6 17.2 -0.337 1.765 -1.699
H18 243.6 -39.9 -173.3 0.215 1.033 -1.339
H19 317.2 -193.8 -151.4 2.987 -2.540 -0.257
H20 105.2 -316.4 -221.4 -0.572 4.462 0.828
H21 -61.2 -101.5 -209.8 0.001 0.025 -0.178
H22 197.1 96.0 -3.3 -0.034 -0.283 -0.658
H23 59.7 275.0 92.5 -0.488 -0.146 -0.331

# O=C(C[N+](=O)[O-])/N=C\CCO

Energy above the relaxed shape: 58 zJ

atom x y z Fx Fy Fz
O1 -48.5 14.4 -248.7 -0.010 0.037 0.026
C2 -86.9 4.8 -134.9 0.016 -0.130 -0.025
C3 -157.7 123.4 -70.3 -0.639 -0.133 0.146
N4 -229.3 87.0 55.0 -6.227 -0.965 0.291
O5 -162.7 76.1 157.7 -1.251 -0.015 -0.915
O6 -361.3 67.7 47.5 8.086 1.178 0.446
N7 -82.7 -111.1 -58.5 -0.026 0.029 -0.008
C8 25.9 -161.8 -15.9 0.021 -0.009 0.002
C9 162.9 -103.2 -28.1 -0.038 0.030 0.006
C10 194.3 -13.6 92.1 0.022 -0.045 0.021
O11 114.2 102.6 92.1 -0.098 0.023 0.036
H12 -231.3 163.0 -139.2 -0.005 0.001 -0.029
H13 -82.2 197.2 -44.4 -0.034 0.016 0.064
H14 16.1 -254.7 40.0 0.010 -0.006 -0.009
H15 235.8 -184.1 -32.5 0.022 -0.022 0.001
H16 170.9 -43.7 -118.9 0.002 -0.005 -0.005
H17 183.1 -69.2 185.6 0.003 0.003 -0.012
H18 297.8 19.1 85.2 0.015 0.009 -0.003
H19 30.1 84.3 135.7 0.128 0.002 -0.031

# CS(=O)(=O)/C=C\B(O)O

Energy above the relaxed shape: 306 zJ

atom x y z Fx Fy Fz
C1 135.6 -150.5 44.1 -3.929 -2.625 0.731
S2 154.2 18.3 40.6 10.186 -2.242 -12.707
O3 296.0 39.2 3.9 -3.994 -0.341 1.228
O4 105.8 80.3 149.8 -4.807 4.930 11.296
C5 59.5 70.2 -94.7 8.344 1.009 -6.820
C6 -65.6 86.2 -112.0 -7.747 -1.385 4.139
B7 -181.1 48.4 0.9 5.240 2.309 -5.918
O8 -165.3 43.8 126.8 4.720 0.865 8.851
O9 -293.9 27.6 -58.1 -10.848 -1.382 1.795
H10 25.2 -171.0 61.2 2.065 0.099 0.246
H11 196.3 -182.1 127.0 0.177 -0.591 0.675
H12 162.7 -204.7 -45.9 0.507 0.825 -0.248
H13 125.2 92.8 -192.8 -1.439 -1.084 4.097
H14 -110.1 110.6 -205.2 0.264 0.670 -1.335
H15 -71.9 71.4 163.2 -3.891 -1.232 -1.754
H16 -376.2 20.3 12.3 5.151 0.178 -4.274

# N#CC[C@@H]1NC(=O)[C@H]1C(=O)O

Energy above the relaxed shape: 203 zJ

atom x y z Fx Fy Fz
N1 54.6 345.0 -199.3 -0.491 -5.829 0.871
C2 45.3 227.1 -183.9 0.658 4.355 -0.913
C3 32.9 78.9 -161.4 -2.458 4.983 0.202
C4 -18.6 57.0 -22.4 5.143 0.168 0.196
N5 88.7 94.6 81.3 -2.872 2.149 -3.396
C6 94.3 -26.2 128.7 6.233 -8.211 6.854
O7 162.1 -82.1 222.7 -4.361 3.791 -5.306
C8 1.1 -84.8 23.2 -1.052 -3.991 1.081
C9 -121.4 -150.5 94.8 10.882 -0.909 -6.211
O10 -213.8 -90.7 121.5 -9.787 5.344 3.705
O11 -101.2 -278.3 104.8 -2.391 -3.331 2.133
H12 -36.7 44.3 -232.9 -1.590 -0.745 -1.238
H13 122.7 33.9 -184.5 3.276 -1.574 0.041
H14 -107.6 106.0 -0.4 -2.740 0.748 0.305
H15 112.7 182.8 118.0 0.632 1.377 0.875
H16 47.1 -161.5 -48.0 -0.810 2.164 1.532
H17 -184.4 -307.7 150.7 1.726 -0.489 -0.730

# C[S@@](=O)[C@@H]1N[C@H]1CCl

Energy above the relaxed shape: 1654 zJ

atom x y z Fx Fy Fz
C1 205.6 -154.2 -143.7 -11.575 53.303 14.603
S2 19.1 -153.4 -62.6 3.608 -11.409 -6.473
O3 40.7 -220.7 63.4 -0.437 -1.548 3.633
C4 14.2 -1.6 -36.4 -5.726 23.183 5.053
N5 72.1 76.7 115.3 -6.231 4.934 -8.982
C6 -103.0 42.1 79.7 13.587 6.752 -8.510
C7 -159.8 171.0 87.5 -2.278 9.751 -2.497
Cl8 -316.2 177.6 -5.3 -1.042 -0.605 -0.521
H9 171.5 -100.6 -229.5 1.465 1.756 -0.908
H10 245.6 -102.7 -55.2 1.040 -0.661 -1.760
H11 213.0 -226.2 -161.4 7.102 -53.667 -11.746
H12 4.2 99.0 -123.9 0.953 -6.053 3.810
H13 77.4 -8.7 147.2 2.253 -9.773 5.595
H14 -131.3 -24.6 139.4 -3.737 -9.158 7.308
H15 -195.9 217.9 183.8 1.650 -2.175 -0.955
H16 -107.7 266.3 31.8 -0.630 -4.628 2.350

# N#CC[C@@H]1CC[C@H]1N

Energy above the relaxed shape: 1302 zJ

atom x y z Fx Fy Fz
N1 -283.0 35.3 -149.8 -27.829 -16.901 -18.664
C2 -211.4 82.7 -93.2 25.477 12.640 14.668
C3 -83.4 133.9 -72.9 4.006 11.151 3.832
C4 39.8 51.3 -16.7 -7.040 7.541 -7.508
C5 77.8 -48.2 -112.5 -8.490 -11.279 1.379
C6 103.1 -150.5 8.8 -7.177 4.063 -2.743
C7 -9.9 -46.0 67.4 31.987 1.927 10.529
N8 29.2 -1.5 207.4 -10.378 -5.216 4.783
H9 -123.2 217.2 7.9 3.174 -2.103 -1.936
H10 -43.5 206.6 -159.8 -2.213 -3.045 2.421
H11 119.3 120.8 6.5 0.017 -0.359 1.144
H12 -11.0 -109.0 -189.1 2.988 3.576 4.135
H13 141.1 -27.0 -177.4 10.006 2.641 -8.865
H14 189.0 -132.3 58.9 4.298 0.940 2.389
H15 72.5 -250.1 16.2 -0.324 -2.563 -1.244
H16 -90.0 -70.3 77.4 -26.734 -7.983 1.086
H17 119.3 18.5 223.6 6.434 0.980 0.250
H18 -2.7 -73.7 295.8 1.798 3.988 -5.657

# O=[N+]([O-])Oc1ccc(Cc2ccccc2)cc1

Energy above the relaxed shape: 229 zJ

atom x y z Fx Fy Fz
O1 -155.6 -327.8 -250.4 -0.026 -0.088 0.118
N2 -203.0 -413.2 -180.8 -0.048 0.227 -0.187
O3 -270.7 -507.5 -208.1 0.067 -0.003 0.084
O4 -176.3 -405.0 -38.7 -0.294 0.855 0.369
C5 -98.6 -294.3 -4.5 5.560 -5.981 -1.759
C6 39.2 -306.6 -1.8 0.949 -1.175 -0.350
C7 115.3 -197.4 38.4 0.105 -0.020 0.020
C8 54.7 -77.5 75.5 1.157 1.036 0.403
C9 138.0 40.2 120.4 0.226 -0.061 -0.008
C10 95.0 170.7 58.2 -0.020 -0.009 0.003
C11 48.7 276.0 136.5 0.016 -0.047 0.024
C12 8.2 395.8 78.1 -0.038 0.056 0.026
C13 13.5 411.2 -59.7 0.007 0.031 -0.039
C14 59.7 306.4 -139.0 0.009 0.003 -0.015
C15 99.9 187.2 -80.3 -0.012 0.013 -0.041
C16 -84.6 -68.4 71.6 6.313 5.478 2.134
C17 -140.4 -177.6 32.5 -19.424 0.593 -0.789
H18 85.2 -399.9 -31.0 0.219 0.009 0.012
H19 223.1 -205.7 40.9 -0.026 0.013 -0.008
H20 132.3 49.1 229.1 -0.019 -0.016 -0.005
H21 242.6 20.5 96.2 0.005 0.036 0.022
H22 44.4 264.4 244.1 0.001 0.001 0.001
H23 -27.6 476.6 140.4 0.010 -0.020 -0.010
H24 -17.9 504.1 -105.3 0.009 -0.032 0.013
H25 64.2 317.8 -246.4 -0.004 -0.009 0.019
H26 134.6 105.6 -142.5 0.004 0.000 0.009
H27 -132.7 24.7 98.7 -0.381 -0.460 -0.176
H28 -269.7 -170.5 28.4 5.640 -0.430 0.132

# C=C[C@@H](CO)C[C@H](S)C=C

Energy above the relaxed shape: 85 zJ

atom x y z Fx Fy Fz
C1 214.9 -144.4 41.5 -0.025 0.030 -0.026
C2 94.0 -153.9 -13.7 0.024 -0.143 -0.124
C3 22.7 -41.7 -82.7 -0.354 0.693 -0.389
C4 2.0 -77.3 -229.1 -0.564 0.376 -1.924
O5 -62.7 29.9 -304.5 2.230 2.876 16.185
C6 -111.8 -12.1 -15.7 -0.027 -0.001 0.041
C7 -97.5 37.4 128.0 -0.009 0.011 0.031
S8 -260.8 51.2 208.8 0.010 -0.005 -0.005
C9 -23.2 166.9 136.4 0.028 -0.029 0.028
C10 88.8 184.7 206.3 -0.050 -0.005 -0.030
H11 269.8 -51.1 39.6 0.007 0.002 -0.006
H12 261.7 -229.0 89.8 -0.025 0.015 0.008
H13 41.0 -248.8 -9.2 -0.001 0.028 -0.002
H14 85.2 47.8 -78.6 0.002 0.003 0.054
H15 99.0 -98.3 -275.0 -0.031 -0.045 0.101
H16 -59.7 -167.5 -236.5 0.065 0.030 0.069
H17 -72.3 11.2 -386.1 -1.316 -3.893 -13.950
H18 -173.5 -102.4 -16.1 0.017 0.015 -0.001
H19 -164.9 63.1 -74.3 -0.001 0.016 -0.049
H20 -45.6 -37.5 188.1 0.004 0.000 -0.003
H21 -313.6 135.9 119.5 -0.003 -0.001 -0.006
H22 -65.7 249.3 80.0 -0.010 0.023 -0.015
H23 138.4 280.5 209.3 0.019 0.010 0.008
H24 132.7 103.6 263.0 0.009 -0.004 0.006